Reaction thermochemistry (computed, isolated molecules, 298.15 K, from a machine-learned potential, ±3 kJ/mol):

{"reaction": "N#Cc1ccc(ON=O)cc1 + water, O ⇌ NC(=O)c1ccc(ON=O)cc1", "heat_of_reaction_kj_per_mol": -74.6, "gibbs_energy_of_reaction_kj_per_mol": -27.0}
{"reaction": "N#Cc1ccc(ON=O)cc1 + nitric acid, O[N+](=O)[O-] ⇌ N#Cc1ccc(ON=O)cc1[N+](=O)[O-] + water, O", "heat_of_reaction_kj_per_mol": -94.4, "gibbs_energy_of_reaction_kj_per_mol": -88.3}
{"reaction": "N#Cc1ccc(ON=O)cc1 + chlorine, ClCl ⇌ N#Cc1ccc(ON=O)c(Cl)c1 + hydrogen chloride, Cl", "heat_of_reaction_kj_per_mol": -109.1, "gibbs_energy_of_reaction_kj_per_mol": -107.4}
{"reaction": "N#Cc1ccc(ON=O)cc1 + nitric acid, O[N+](=O)[O-] ⇌ N#Cc1ccc(ON=O)c([N+](=O)[O-])c1 + water, O", "heat_of_reaction_kj_per_mol": -94.3, "gibbs_energy_of_reaction_kj_per_mol": -88.8}
{"reaction": "N#Cc1ccc(ON=O)cc1 + chlorine, ClCl ⇌ N#Cc1ccc(ON=O)cc1Cl + hydrogen chloride, Cl", "heat_of_reaction_kj_per_mol": -112.1, "gibbs_energy_of_reaction_kj_per_mol": -109.9}
{"reaction": "N#Cc1ccc(ON=O)cc1 + methane, C ⇌ hydrogen cyanide, C#N + Cc1ccc(ON=O)cc1", "heat_of_reaction_kj_per_mol": 35.6, "gibbs_energy_of_reaction_kj_per_mol": 30.9}
{"reaction": "N#Cc1ccc(ON=O)cc1 + water, O ⇌ N#Cc1ccc(O)cc1 + O=NO", "heat_of_reaction_kj_per_mol": 0.6, "gibbs_energy_of_reaction_kj_per_mol": -2.6}
{"reaction": "N#Cc1ccc([N+](=O)[O-])cc1 + water, O ⇌ NC(=O)c1ccc([N+](=O)[O-])cc1", "heat_of_reaction_kj_per_mol": -78.6, "gibbs_energy_of_reaction_kj_per_mol": -32.7}
{"reaction": "N#Cc1ccc([N+](=O)[O-])cc1 + nitric acid, O[N+](=O)[O-] ⇌ N#Cc1ccc([N+](=O)[O-])cc1[N+](=O)[O-] + water, O", "heat_of_reaction_kj_per_mol": -86.4, "gibbs_energy_of_reaction_kj_per_mol": -81.8}
{"reaction": "N#Cc1ccc([N+](=O)[O-])cc1 + 3 hydrogen, [H][H] ⇌ N#Cc1ccc(N)cc1 + 2 water, O", "heat_of_reaction_kj_per_mol": -474.7, "gibbs_energy_of_reaction_kj_per_mol": -462.4}
{"reaction": "N#Cc1ccc([N+](=O)[O-])cc1 + chlorine, ClCl ⇌ N#Cc1ccc([N+](=O)[O-])cc1Cl + hydrogen chloride, Cl", "heat_of_reaction_kj_per_mol": -108.8, "gibbs_energy_of_reaction_kj_per_mol": -108.1}
{"reaction": "N#Cc1ccc([N+](=O)[O-])cc1 + methane, C ⇌ hydrogen cyanide, C#N + Cc1ccc([N+](=O)[O-])cc1", "heat_of_reaction_kj_per_mol": 24.3, "gibbs_energy_of_reaction_kj_per_mol": 18.1}
{"reaction": "N#Cc1ccc([N+](=O)[O-])cc1 + nitric acid, O[N+](=O)[O-] ⇌ N#Cc1ccc([N+](=O)[O-])c([N+](=O)[O-])c1 + water, O", "heat_of_reaction_kj_per_mol": -69.6, "gibbs_energy_of_reaction_kj_per_mol": -65.2}
{"reaction": "N#Cc1ccc([N+](=O)[O-])cc1 + chlorine, ClCl ⇌ N#Cc1ccc([N+](=O)[O-])c(Cl)c1 + hydrogen chloride, Cl", "heat_of_reaction_kj_per_mol": -88.7, "gibbs_energy_of_reaction_kj_per_mol": -88.5}
{"reaction": "NC(=O)c1ccc(C(F)(F)F)cc1 + water, O ⇌ ammonia, N + O=C(O)c1ccc(C(F)(F)F)cc1", "heat_of_reaction_kj_per_mol": 0.2, "gibbs_energy_of_reaction_kj_per_mol": 0.9}
{"reaction": "NC(=O)c1ccc(C(F)(F)F)cc1 + methane, C ⇌ Cc1ccc(C(N)=O)cc1 + fluoroform, FC(F)F", "heat_of_reaction_kj_per_mol": 18.2, "gibbs_energy_of_reaction_kj_per_mol": 8.2}
{"reaction": "NC(=O)c1ccc(C(F)(F)F)cc1 + methane, C ⇌ Cc1ccc(C(F)(F)F)cc1 + formamide, NC=O", "heat_of_reaction_kj_per_mol": 29.2, "gibbs_energy_of_reaction_kj_per_mol": 16.1}
{"reaction": "NC(=O)c1ccc(C(F)(F)F)cc1 + chlorine, ClCl ⇌ NC(=O)c1ccc(C(F)(F)F)c(Cl)c1 + hydrogen chloride, Cl", "heat_of_reaction_kj_per_mol": -107.6, "gibbs_energy_of_reaction_kj_per_mol": -104.2}
{"reaction": "NC(=O)c1ccc(C(F)(F)F)cc1 + chlorine, ClCl ⇌ NC(=O)c1ccc(C(F)(F)F)cc1Cl + hydrogen chloride, Cl", "heat_of_reaction_kj_per_mol": -108.9, "gibbs_energy_of_reaction_kj_per_mol": -105.9}
{"reaction": "NC(=O)c1ccc(C(F)(F)F)cc1 + nitric acid, O[N+](=O)[O-] ⇌ NC(=O)c1ccc(C(F)(F)F)c([N+](=O)[O-])c1 + water, O", "heat_of_reaction_kj_per_mol": -89.6, "gibbs_energy_of_reaction_kj_per_mol": -82.1}
{"reaction": "NC(=O)c1ccc(C(F)(F)F)cc1 + nitric acid, O[N+](=O)[O-] ⇌ NC(=O)c1ccc(C(F)(F)F)cc1[N+](=O)[O-] + water, O", "heat_of_reaction_kj_per_mol": -95.8, "gibbs_energy_of_reaction_kj_per_mol": -89.3}
{"reaction": "NC(=O)c1ccc(Cl)cc1 + water, O ⇌ ammonia, N + O=C(O)c1ccc(Cl)cc1", "heat_of_reaction_kj_per_mol": -0.9, "gibbs_energy_of_reaction_kj_per_mol": -0.3}
{"reaction": "NC(=O)c1ccc(Cl)cc1 + chlorine, ClCl ⇌ NC(=O)c1ccc(Cl)cc1Cl + hydrogen chloride, Cl", "heat_of_reaction_kj_per_mol": -109.8, "gibbs_energy_of_reaction_kj_per_mol": -107.2}
{"reaction": "NC(=O)c1ccc(Cl)cc1 + nitric acid, O[N+](=O)[O-] ⇌ NC(=O)c1ccc(Cl)c([N+](=O)[O-])c1 + water, O", "heat_of_reaction_kj_per_mol": -95.0, "gibbs_energy_of_reaction_kj_per_mol": -89.2}
{"reaction": "NC(=O)c1ccc(Cl)cc1 + methane, C ⇌ Cc1ccc(Cl)cc1 + formamide, NC=O", "heat_of_reaction_kj_per_mol": 33.0, "gibbs_energy_of_reaction_kj_per_mol": 20.0}
{"reaction": "NC(=O)c1ccc(Cl)cc1 + chlorine, ClCl ⇌ NC(=O)c1ccc(Cl)c(Cl)c1 + hydrogen chloride, Cl", "heat_of_reaction_kj_per_mol": -112.4, "gibbs_energy_of_reaction_kj_per_mol": -109.9}
{"reaction": "NC(=O)c1ccc(Cl)cc1 + nitric acid, O[N+](=O)[O-] ⇌ NC(=O)c1ccc(Cl)cc1[N+](=O)[O-] + water, O", "heat_of_reaction_kj_per_mol": -95.5, "gibbs_energy_of_reaction_kj_per_mol": -89.2}
{"reaction": "NC(=O)c1ccc(S)cc1 + nitric acid, O[N+](=O)[O-] ⇌ NC(=O)c1ccc(S)cc1[N+](=O)[O-] + water, O", "heat_of_reaction_kj_per_mol": -98.6, "gibbs_energy_of_reaction_kj_per_mol": -92.0}
{"reaction": "NC(=O)c1ccc(S)cc1 + chlorine, ClCl ⇌ NC(=O)c1ccc(S)c(Cl)c1 + hydrogen chloride, Cl", "heat_of_reaction_kj_per_mol": -120.8, "gibbs_energy_of_reaction_kj_per_mol": -117.5}
{"reaction": "NC(=O)c1ccc(S)cc1 + nitric acid, O[N+](=O)[O-] ⇌ NC(=O)c1ccc(S)c([N+](=O)[O-])c1 + water, O", "heat_of_reaction_kj_per_mol": -111.8, "gibbs_energy_of_reaction_kj_per_mol": -103.6}
{"reaction": "NC(=O)c1ccc(S)cc1 + methane, C ⇌ Cc1ccc(S)cc1 + formamide, NC=O", "heat_of_reaction_kj_per_mol": 35.8, "gibbs_energy_of_reaction_kj_per_mol": 21.4}
{"reaction": "NC(=O)c1ccc(S)cc1 + water, O ⇌ ammonia, N + O=C(O)c1ccc(S)cc1", "heat_of_reaction_kj_per_mol": -1.5, "gibbs_energy_of_reaction_kj_per_mol": -0.4}
{"reaction": "NC(=O)c1ccc(S)cc1 + chlorine, ClCl ⇌ NC(=O)c1ccc(S)cc1Cl + hydrogen chloride, Cl", "heat_of_reaction_kj_per_mol": -111.5, "gibbs_energy_of_reaction_kj_per_mol": -108.7}
{"reaction": "NC(=O)c1ccc([N+](=O)[O-])cc1 + nitric acid, O[N+](=O)[O-] ⇌ NC(=O)c1ccc([N+](=O)[O-])c([N+](=O)[O-])c1 + water, O", "heat_of_reaction_kj_per_mol": -78.1, "gibbs_energy_of_reaction_kj_per_mol": -71.8}
{"reaction": "NC(=O)c1ccc([N+](=O)[O-])cc1 + chlorine, ClCl ⇌ NC(=O)c1ccc([N+](=O)[O-])cc1Cl + hydrogen chloride, Cl", "heat_of_reaction_kj_per_mol": -107.1, "gibbs_energy_of_reaction_kj_per_mol": -104.3}
{"reaction": "NC(=O)c1ccc([N+](=O)[O-])cc1 + water, O ⇌ ammonia, N + O=C(O)c1ccc([N+](=O)[O-])cc1", "heat_of_reaction_kj_per_mol": 0.8, "gibbs_energy_of_reaction_kj_per_mol": 1.4}
{"reaction": "NC(=O)c1ccc([N+](=O)[O-])cc1 + methane, C ⇌ Cc1ccc([N+](=O)[O-])cc1 + formamide, NC=O", "heat_of_reaction_kj_per_mol": 26.7, "gibbs_energy_of_reaction_kj_per_mol": 13.5}
{"reaction": "NC(=O)c1ccc([N+](=O)[O-])cc1 + nitric acid, O[N+](=O)[O-] ⇌ NC(=O)c1ccc([N+](=O)[O-])cc1[N+](=O)[O-] + water, O", "heat_of_reaction_kj_per_mol": -92.3, "gibbs_energy_of_reaction_kj_per_mol": -86.1}
{"reaction": "NC(=O)c1ccc([N+](=O)[O-])cc1 + 3 hydrogen, [H][H] ⇌ NC(=O)c1ccc(N)cc1 + 2 water, O", "heat_of_reaction_kj_per_mol": -466.9, "gibbs_energy_of_reaction_kj_per_mol": -453.1}
{"reaction": "NC(=O)c1ccc([N+](=O)[O-])cc1 + chlorine, ClCl ⇌ NC(=O)c1ccc([N+](=O)[O-])c(Cl)c1 + hydrogen chloride, Cl", "heat_of_reaction_kj_per_mol": -91.9, "gibbs_energy_of_reaction_kj_per_mol": -89.9}
{"reaction": "NCc1ccc(-c2ccc(C(F)(F)F)cc2)cc1 + chlorine, ClCl ⇌ NCc1ccc(-c2ccc(C(F)(F)F)cc2)c(Cl)c1 + hydrogen chloride, Cl", "heat_of_reaction_kj_per_mol": -115.9, "gibbs_energy_of_reaction_kj_per_mol": -112.8}
{"reaction": "NCc1ccc(-c2ccc(C(F)(F)F)cc2)cc1 + chlorine, ClCl ⇌ NCc1ccc(-c2ccc(C(F)(F)F)c(Cl)c2)cc1 + hydrogen chloride, Cl", "heat_of_reaction_kj_per_mol": -109.6, "gibbs_energy_of_reaction_kj_per_mol": -106.2}
{"reaction": "NCc1ccc(-c2ccc(C(F)(F)F)cc2)cc1 + chlorine, ClCl ⇌ NC(Cl)c1ccc(-c2ccc(C(F)(F)F)cc2)cc1 + hydrogen chloride, Cl", "heat_of_reaction_kj_per_mol": -140.9, "gibbs_energy_of_reaction_kj_per_mol": -136.6}
{"reaction": "NCc1ccc(-c2ccc(C(F)(F)F)cc2)cc1 + nitric acid, O[N+](=O)[O-] ⇌ NCc1ccc(-c2ccc(C(F)(F)F)cc2)c([N+](=O)[O-])c1 + water, O", "heat_of_reaction_kj_per_mol": -109.0, "gibbs_energy_of_reaction_kj_per_mol": -102.1}
{"reaction": "NCc1ccc(-c2ccc(C(F)(F)F)cc2)cc1 + methane, C ⇌ Cc1ccc(-c2ccc(CN)cc2)cc1 + fluoroform, FC(F)F", "heat_of_reaction_kj_per_mol": 23.9, "gibbs_energy_of_reaction_kj_per_mol": 12.5}
{"reaction": "NCc1ccc(-c2ccc(C(F)(F)F)cc2)cc1 + methane, C ⇌ methylamine, CN + Cc1ccc(-c2ccc(C(F)(F)F)cc2)cc1", "heat_of_reaction_kj_per_mol": 16.8, "gibbs_energy_of_reaction_kj_per_mol": 6.2}
{"reaction": "NCc1ccc(-c2ccc(C(F)(F)F)cc2)cc1 + nitric acid, O[N+](=O)[O-] ⇌ NCc1ccc(-c2ccc(C(F)(F)F)c([N+](=O)[O-])c2)cc1 + water, O", "heat_of_reaction_kj_per_mol": -93.8, "gibbs_energy_of_reaction_kj_per_mol": -86.2}
{"reaction": "NCc1ccc(Br)cc1 + methane, C ⇌ methylamine, CN + Cc1ccc(Br)cc1", "heat_of_reaction_kj_per_mol": 17.0, "gibbs_energy_of_reaction_kj_per_mol": 6.8}
{"reaction": "NCc1ccc(Br)cc1 + chlorine, ClCl ⇌ NCc1ccc(Br)c(Cl)c1 + hydrogen chloride, Cl", "heat_of_reaction_kj_per_mol": -114.9, "gibbs_energy_of_reaction_kj_per_mol": -112.4}
{"reaction": "NCc1ccc(Br)cc1 + nitric acid, O[N+](=O)[O-] ⇌ NCc1ccc(Br)c([N+](=O)[O-])c1 + water, O", "heat_of_reaction_kj_per_mol": -100.1, "gibbs_energy_of_reaction_kj_per_mol": -94.3}
{"reaction": "NCc1ccc(Br)cc1 + hydrogen chloride, Cl ⇌ NCc1ccc(Cl)cc1 + hydrogen bromide, Br", "heat_of_reaction_kj_per_mol": 4.5, "gibbs_energy_of_reaction_kj_per_mol": 4.4}
{"reaction": "NCc1ccc(Br)cc1 + nitric acid, O[N+](=O)[O-] ⇌ NCc1ccc(Br)cc1[N+](=O)[O-] + water, O", "heat_of_reaction_kj_per_mol": -114.6, "gibbs_energy_of_reaction_kj_per_mol": -106.4}
{"reaction": "NCc1ccc(Br)cc1 + chlorine, ClCl ⇌ NC(Cl)c1ccc(Br)cc1 + hydrogen chloride, Cl", "heat_of_reaction_kj_per_mol": -141.6, "gibbs_energy_of_reaction_kj_per_mol": -137.4}
{"reaction": "NCc1ccc(Br)cc1 + chlorine, ClCl ⇌ NCc1ccc(Br)cc1Cl + hydrogen chloride, Cl", "heat_of_reaction_kj_per_mol": -123.1, "gibbs_energy_of_reaction_kj_per_mol": -119.5}
{"reaction": "NCc1ccc(C(F)(F)F)cc1 + methane, C ⇌ Cc1ccc(CN)cc1 + fluoroform, FC(F)F", "heat_of_reaction_kj_per_mol": 24.9, "gibbs_energy_of_reaction_kj_per_mol": 14.2}
{"reaction": "NCc1ccc(C(F)(F)F)cc1 + chlorine, ClCl ⇌ NCc1ccc(C(F)(F)F)cc1Cl + hydrogen chloride, Cl", "heat_of_reaction_kj_per_mol": -121.6, "gibbs_energy_of_reaction_kj_per_mol": -117.6}
{"reaction": "NCc1ccc(C(F)(F)F)cc1 + nitric acid, O[N+](=O)[O-] ⇌ NCc1ccc(C(F)(F)F)cc1[N+](=O)[O-] + water, O", "heat_of_reaction_kj_per_mol": -112.0, "gibbs_energy_of_reaction_kj_per_mol": -103.2}
{"reaction": "NCc1ccc(C(F)(F)F)cc1 + nitric acid, O[N+](=O)[O-] ⇌ NCc1ccc(C(F)(F)F)c([N+](=O)[O-])c1 + water, O", "heat_of_reaction_kj_per_mol": -94.1, "gibbs_energy_of_reaction_kj_per_mol": -86.9}
{"reaction": "NCc1ccc(C(F)(F)F)cc1 + methane, C ⇌ methylamine, CN + Cc1ccc(C(F)(F)F)cc1", "heat_of_reaction_kj_per_mol": 16.6, "gibbs_energy_of_reaction_kj_per_mol": 6.3}
{"reaction": "NCc1ccc(C(F)(F)F)cc1 + chlorine, ClCl ⇌ NCc1ccc(C(F)(F)F)c(Cl)c1 + hydrogen chloride, Cl", "heat_of_reaction_kj_per_mol": -110.0, "gibbs_energy_of_reaction_kj_per_mol": -106.9}
{"reaction": "NCc1ccc(C(F)(F)F)cc1 + chlorine, ClCl ⇌ NC(Cl)c1ccc(C(F)(F)F)cc1 + hydrogen chloride, Cl", "heat_of_reaction_kj_per_mol": -139.8, "gibbs_energy_of_reaction_kj_per_mol": -135.5}
{"reaction": "NCc1ccc(C2CC2)cc1 + chlorine, ClCl ⇌ NCc1ccc(C2CC2)c(Cl)c1 + hydrogen chloride, Cl", "heat_of_reaction_kj_per_mol": -122.2, "gibbs_energy_of_reaction_kj_per_mol": -120.3}
{"reaction": "NCc1ccc(C2CC2)cc1 + chlorine, ClCl ⇌ NC(Cl)c1ccc(C2CC2)cc1 + hydrogen chloride, Cl", "heat_of_reaction_kj_per_mol": -139.4, "gibbs_energy_of_reaction_kj_per_mol": -136.4}
{"reaction": "NCc1ccc(C2CC2)cc1 + chlorine, ClCl ⇌ NCc1ccc(C2(Cl)CC2)cc1 + hydrogen chloride, Cl", "heat_of_reaction_kj_per_mol": -119.2, "gibbs_energy_of_reaction_kj_per_mol": -116.3}
{"reaction": "NCc1ccc(C2CC2)cc1 + chlorine, ClCl ⇌ NCc1ccc(C2CC2)cc1Cl + hydrogen chloride, Cl", "heat_of_reaction_kj_per_mol": -128.1, "gibbs_energy_of_reaction_kj_per_mol": -123.9}
{"reaction": "NCc1ccc(C2CC2)cc1 + hydrogen, [H][H] ⇌ CCCc1ccc(CN)cc1", "heat_of_reaction_kj_per_mol": -149.4, "gibbs_energy_of_reaction_kj_per_mol": -118.5}
{"reaction": "NCc1ccc(C2CC2)cc1 + methane, C ⇌ methylamine, CN + (4-methylphenyl)cyclopropane, Cc1ccc(C2CC2)cc1", "heat_of_reaction_kj_per_mol": 17.1, "gibbs_energy_of_reaction_kj_per_mol": 7.2}
{"reaction": "NCc1ccc(C2CC2)cc1 + nitric acid, O[N+](=O)[O-] ⇌ NCc1ccc(C2CC2)cc1[N+](=O)[O-] + water, O", "heat_of_reaction_kj_per_mol": -122.1, "gibbs_energy_of_reaction_kj_per_mol": -113.7}
{"reaction": "NCc1ccc(C2CC2)cc1 + nitric acid, O[N+](=O)[O-] ⇌ NCc1ccc(C2CC2)c([N+](=O)[O-])c1 + water, O", "heat_of_reaction_kj_per_mol": -118.2, "gibbs_energy_of_reaction_kj_per_mol": -111.7}
{"reaction": "NCc1ccc(C=O)cc1 + hydroxylamine, NO ⇌ NCc1ccc(C=NO)cc1 + water, O", "heat_of_reaction_kj_per_mol": -50.9, "gibbs_energy_of_reaction_kj_per_mol": -45.8}
{"reaction": "NCc1ccc(C=O)cc1 + chlorine, ClCl ⇌ NCc1ccc(C=O)cc1Cl + hydrogen chloride, Cl", "heat_of_reaction_kj_per_mol": -122.7, "gibbs_energy_of_reaction_kj_per_mol": -119.1}
{"reaction": "NCc1ccc(C=O)cc1 + methylamine, CN ⇌ CN=Cc1ccc(CN)cc1 + water, O", "heat_of_reaction_kj_per_mol": -20.3, "gibbs_energy_of_reaction_kj_per_mol": -15.1}
{"reaction": "NCc1ccc(C=O)cc1 + methane, C ⇌ formaldehyde, C=O + Cc1ccc(CN)cc1", "heat_of_reaction_kj_per_mol": 54.7, "gibbs_energy_of_reaction_kj_per_mol": 45.7}
{"reaction": "NCc1ccc(C=O)cc1 + methane, C ⇌ methylamine, CN + Cc1ccc(C=O)cc1", "heat_of_reaction_kj_per_mol": 16.4, "gibbs_energy_of_reaction_kj_per_mol": 6.3}
{"reaction": "NCc1ccc(C=O)cc1 + hydrogen, [H][H] ⇌ NCc1ccc(CO)cc1", "heat_of_reaction_kj_per_mol": -55.3, "gibbs_energy_of_reaction_kj_per_mol": -21.0}
{"reaction": "NCc1ccc(C=O)cc1 + chlorine, ClCl ⇌ NCc1ccc(C=O)c(Cl)c1 + hydrogen chloride, Cl", "heat_of_reaction_kj_per_mol": -115.7, "gibbs_energy_of_reaction_kj_per_mol": -113.9}
{"reaction": "NCc1ccc(C=O)cc1 + hydrogen cyanide, C#N ⇌ N#CC(O)c1ccc(CN)cc1", "heat_of_reaction_kj_per_mol": -36.6, "gibbs_energy_of_reaction_kj_per_mol": 8.6}
{"reaction": "NCc1ccc(CN)cc1 + chlorine, ClCl ⇌ NCc1ccc(C(N)Cl)cc1 + hydrogen chloride, Cl", "heat_of_reaction_kj_per_mol": -143.5, "gibbs_energy_of_reaction_kj_per_mol": -138.8}
{"reaction": "NCc1ccc(CN)cc1 + methane, C ⇌ methylamine, CN + Cc1ccc(CN)cc1", "heat_of_reaction_kj_per_mol": 16.6, "gibbs_energy_of_reaction_kj_per_mol": 6.4}
{"reaction": "NCc1ccc(CN)cc1 + chlorine, ClCl ⇌ NCc1ccc(CN)c(Cl)c1 + hydrogen chloride, Cl", "heat_of_reaction_kj_per_mol": -127.4, "gibbs_energy_of_reaction_kj_per_mol": -123.6}
{"reaction": "NCc1ccc(CN)cc1 + nitric acid, O[N+](=O)[O-] ⇌ NCc1ccc(CN)c([N+](=O)[O-])c1 + water, O", "heat_of_reaction_kj_per_mol": -122.8, "gibbs_energy_of_reaction_kj_per_mol": -114.2}